Geometry (computed, gas phase, Å, at the energy minimum)

CC(=O)c1nsc2c1[C@]1(Cl)[C@@H](Cl)CC[C@@H](O)[C@@H]1C2, C12H13Cl2NO2S:

31
CC(=O)c1nsc2c1[C@]1(Cl)[C@@H](Cl)CC[C@@H](O)[C@@H]1C2
C 0.731 -3.787 2.157
Cl -2.832 -0.075 0.244
H -0.116 3.060 1.267
Cl -1.992 -0.063 -2.792
C -0.727 2.166 1.165
H 0.768 -0.819 -2.935
C 0.541 2.008 -0.967
C 0.590 -0.257 -2.020
H 1.738 -3.556 2.500
C -1.095 0.189 -0.224
H 1.806 1.441 -2.585
H 0.107 1.580 -3.025
C -0.820 1.710 -0.305
H 1.325 1.744 -0.253
C -0.287 -0.186 1.001
H -0.967 -1.618 -1.377
H -1.611 2.210 -0.863
C -0.134 0.935 1.778
C 0.233 -1.328 1.672
O -0.069 -3.004 0.052
H 0.092 -3.785 3.039
N 0.763 -1.080 2.864
H 1.295 -0.626 -1.269
C 0.267 -2.739 1.188
O 0.682 3.409 -1.149
H 0.703 -4.754 1.668
S 0.636 0.517 3.225
C 0.791 1.235 -2.247
C -0.816 -0.557 -1.524
H 0.112 3.670 -1.877
H -1.712 2.360 1.592

Rotational constants (GHz): 0.439, 0.297, 0.238

N#C[C@H](Cc1ccccc1)C1CCC1, C13H15N:

29
N#C[C@H](Cc1ccccc1)C1CCC1
H -0.022 1.020 1.735
C 1.595 2.146 1.095
H 2.037 -0.258 -0.115
H 0.749 -1.832 -1.369
H -0.838 -3.721 -1.443
C -0.190 1.327 -0.382
C 0.231 -2.137 -0.469
C -1.095 -2.928 1.838
C 0.534 1.577 -1.724
C 0.641 1.054 0.866
C -1.331 -3.598 0.642
C 1.407 -0.281 0.775
H 1.492 2.072 -1.561
H -1.606 -3.233 2.741
N 2.359 3.002 1.245
C -0.568 2.606 -2.064
C -0.892 2.691 -0.555
H -1.935 2.763 -0.255
H -0.265 3.521 -2.566
H -0.912 0.517 -0.492
C -0.198 -1.868 1.876
C -0.664 -3.201 -0.511
C 0.472 -1.457 0.723
H 0.673 0.732 -2.395
H 2.068 -0.366 1.638
H -2.026 -4.425 0.610
H -0.012 -1.355 2.812
H -1.383 2.145 -2.618
H -0.322 3.488 -0.078

Rotational constants (GHz): 1.218, 0.420, 0.358

N#Cc1ccon1, C4H2N2O:

9
N#Cc1ccon1
O 0.403 0.003 1.740
C -0.529 -0.791 1.188
H -1.250 -1.035 -0.869
C -0.611 -0.570 -0.144
H -1.042 -1.451 1.863
C 0.720 1.069 -1.583
C 0.365 0.441 -0.351
N 0.971 1.548 -2.606
N 0.973 0.787 0.763

Rotational constants (GHz): 9.689, 2.012, 1.666

NCCO[SiH2]CF, C3H10FNOSi:

17
NCCO[SiH2]CF
C -1.676 0.490 0.359
H 0.696 1.508 1.273
Si 0.123 0.031 -1.610
H -1.204 0.637 2.441
H -0.178 -0.344 -3.003
H 2.386 -0.509 -0.658
H -0.848 -0.933 1.711
H 1.235 -1.805 -0.330
H -2.716 0.236 0.564
C -0.807 0.143 1.548
C 1.558 -1.080 -1.078
O -1.281 -0.217 -0.794
H -1.625 1.570 0.173
N 0.574 0.504 1.233
H 0.493 1.462 -1.546
H 1.218 0.102 1.899
F 2.052 -1.794 -2.181

Rotational constants (GHz): 3.586, 1.263, 1.044

COC(=O)[C@H]1[C@H](CCCc2ccc3nsnc3c2)CS[C@H]1C#N, C16H17N3O2S2:

40
COC(=O)[C@H]1[C@H](CCCc2ccc3nsnc3c2)CS[C@H]1C#N
H -1.568 0.556 3.211
H 2.845 0.536 3.309
H -2.730 1.708 1.368
H 4.033 0.452 -1.368
C -0.092 0.707 1.607
O 3.486 0.529 0.635
H -0.304 1.279 -0.445
C -2.263 1.382 0.436
C 2.166 0.365 0.479
C 1.882 0.163 2.968
H -0.778 2.136 3.084
O 1.660 -0.151 -0.482
C -0.747 1.547 0.515
H 4.088 -1.096 -0.505
C 4.278 -0.029 -0.426
C -2.144 -0.568 -1.165
H -0.513 2.600 0.701
C -2.597 0.023 -2.391
C -1.097 -1.339 -3.648
H -0.275 -0.353 1.414
N 0.306 -2.873 -2.625
C -2.103 -0.338 -3.611
S 0.556 -2.928 -4.214
H -3.806 -0.070 0.078
C -0.643 -1.942 -2.432
H 1.666 1.947 1.816
H -3.367 0.782 -2.337
H -2.455 0.108 -4.529
H -2.428 -0.722 0.941
H 5.308 0.162 -0.150
N 2.078 -2.415 2.534
S 0.615 0.542 4.223
C 1.420 0.889 1.689
C -2.715 -0.052 0.129
C -0.629 1.060 2.994
C -1.184 -1.542 -1.183
H -2.640 2.046 -0.344
N -0.486 -1.819 -4.744
H -0.816 -2.001 -0.276
C 1.994 -1.281 2.746

Rotational constants (GHz): 0.347, 0.152, 0.122